## Conformers of COC[C@](C)([C@H]1C[C@H](C#N)C[C@H]1Oc1nnco1)[C@@H](N)C(F)(F)F, calculated (gas phase, atoms numbered as in the SMILES, hydrogens last, from a machine-learned potential, ±0.4 kJ/mol)

conformer	shape	energy above the lowest (kJ/mol)
1	C1-O2-C3-C4 174°; O2-C3-C4-C5 177°; C3-C4-C6-C7 56°; C11-C12-O13-C14 -85°; C12-O13-C14-N15 4°	0.00
2	C1-O2-C3-C4 -179°; O2-C3-C4-C5 47°; C3-C4-C6-C7 63°; C11-C12-O13-C14 -135°; C12-O13-C14-N15 -5°	10.07
3	C1-O2-C3-C4 173°; O2-C3-C4-C5 165°; C3-C4-C6-C7 61°; C11-C12-O13-C14 -80°; C12-O13-C14-N15 -2°	10.51
4	C1-O2-C3-C4 -180°; O2-C3-C4-C5 58°; C3-C4-C6-C7 69°; C11-C12-O13-C14 -81°; C12-O13-C14-N15 3°	17.94
5	C1-O2-C3-C4 -176°; O2-C3-C4-C5 -167°; C3-C4-C6-C7 -33°; C11-C12-O13-C14 -78°; C12-O13-C14-N15 176°; hydrogen bond N20-H···O2 2.08 Å	20.37